Conformers (calculated, isolated molecules, atoms numbered as in the SMILES, hydrogens last, from a machine-learned potential, ±0.004 eV)

CN(C)/C=C/CC(N)=O:

conformer,shape,energy above the lowest (eV)
1,C1-N2-C4-C5 146°; C4-C5-C6-C7 -107°; C5-C6-C7-N8 26°; C6-C7-N8-H20 179°,0.000
2,C1-N2-C4-C5 147°; C4-C5-C6-C7 116°; C5-C6-C7-N8 -26°; C6-C7-N8-H20 5°,0.009

COC(=O)[C@H]1[C@H](CF)[C@@H]2NCN[C@H]2C[C@]1(C)N(C)C:

conformer,shape,energy above the lowest (eV)
1,C1-O2-C3-O4 -1°; O2-C3-C5-C6 126°; C5-C6-C7-F8 56°; C14-C15-N17-C18 47°; C3 on C5 axial; C7 on C6 axial; N10 on C9 equatorial; N12 on C13 equatorial; C16 on C15 equatorial; N17 on C15 axial,0.000
2,C1-O2-C3-O4 -4°; O2-C3-C5-C6 129°; C5-C6-C7-F8 -62°; C14-C15-N17-C18 67°,0.022
3,C1-O2-C3-O4 -1°; O2-C3-C5-C6 -59°; C5-C6-C7-F8 55°; C14-C15-N17-C18 170°; C3 on C5 axial; C7 on C6 axial; N10 on C9 equatorial; N12 on C13 equatorial; C16 on C15 equatorial; N17 on C15 axial,0.033
4,C1-O2-C3-O4 0°; O2-C3-C5-C6 -60°; C5-C6-C7-F8 57°; C14-C15-N17-C18 45°; C3 on C5 axial; C7 on C6 axial; N10 on C9 equatorial; N12 on C13 equatorial; C16 on C15 equatorial; N17 on C15 axial,0.066
5,C1-O2-C3-O4 -4°; O2-C3-C5-C6 129°; C5-C6-C7-F8 -60°; C14-C15-N17-C18 65°,0.074

COC(=O)[C@H]1[C@H](CF)[C@@H]2NCN[C@@H]2C[C@@]1(C)N(C)C:

conformer,shape,energy above the lowest (eV)
1,C1-O2-C3-O4 -1°; O2-C3-C5-C6 150°; C5-C6-C7-F8 -42°; C14-C15-N17-C18 -58°; C3 on C5 equatorial; C7 on C6 equatorial; N10 on C9 axial; N12 on C13 equatorial; C16 on C15 equatorial; N17 on C15 axial,0.000
2,C1-O2-C3-O4 -3°; O2-C3-C5-C6 149°; C5-C6-C7-F8 -169°; C14-C15-N17-C18 -56°; C3 on C5 equatorial; C7 on C6 equatorial; N10 on C9 axial; N12 on C13 equatorial; C16 on C15 equatorial; N17 on C15 axial,0.052
3,C1-O2-C3-O4 -1°; O2-C3-C5-C6 148°; C5-C6-C7-F8 -52°; C14-C15-N17-C18 179°; C3 on C5 equatorial; C7 on C6 equatorial; N10 on C9 axial; N12 on C13 equatorial; C16 on C15 equatorial; N17 on C15 axial,0.058
4,C1-O2-C3-O4 -2°; O2-C3-C5-C6 147°; C5-C6-C7-F8 178°; C14-C15-N17-C18 177°; C3 on C5 equatorial; C7 on C6 equatorial; N10 on C9 axial; N12 on C13 equatorial; C16 on C15 equatorial; N17 on C15 axial,0.084
5,C1-O2-C3-O4 -6°; O2-C3-C5-C6 155°; C5-C6-C7-F8 -167°; C14-C15-N17-C18 -71°,0.088